**Computed conformers of CC(C)(C)C/C=C\c1cccc(C#N)c1 (isolated molecules, atoms numbered as in the SMILES, hydrogens last, machine-learned potential, ±0.4 kJ/mol)**

| conformer | shape | ΔE (kJ/mol) |
| --- | --- | --- |
| 1 | C1-C2-C5-C6 -63°; C2-C5-C6-C7 -128°; C6-C7-C8-C9 137° | 0.00 |
| 2 | C1-C2-C5-C6 -61°; C2-C5-C6-C7 113°; C6-C7-C8-C9 -130° | 0.26 |
| 3 | C1-C2-C5-C6 -64°; C2-C5-C6-C7 108°; C6-C7-C8-C9 -130° | 0.27 |
| 4 | C1-C2-C5-C6 180°; C2-C5-C6-C7 -118°; C6-C7-C8-C9 -50° | 0.56 |
| 5 | C1-C2-C5-C6 58°; C2-C5-C6-C7 107°; C6-C7-C8-C9 54° | 0.69 |